## Calculated conformers (gas phase, atoms numbered as in the SMILES, hydrogens last, from a machine-learned potential, ±0.4 kJ/mol)

### N#Cc1cccc(Cc2c(Cl)cccc2Cc2nnn[nH]2)c1

{"conformer": "1", "shape": "C6-C7-C8-C9 -45°; C7-C8-C9-C10 106°; C14-C15-C16-C17 -65°; C15-C16-C17-N18 103°", "delta_e_kj_per_mol": 0.0}
{"conformer": "2", "shape": "C6-C7-C8-C9 131°; C7-C8-C9-C10 104°; C14-C15-C16-C17 109°; C15-C16-C17-N18 137°", "delta_e_kj_per_mol": 1.4}
{"conformer": "3", "shape": "C6-C7-C8-C9 -49°; C7-C8-C9-C10 103°; C14-C15-C16-C17 108°; C15-C16-C17-N18 132°", "delta_e_kj_per_mol": 4.2}

### N#Cc1cccc(Cc2ccccc2/C=C/c2cc[nH]c2)c1

{"conformer": "1", "shape": "C6-C7-C8-C9 65°; C7-C8-C9-C10 -109°; C13-C14-C15-C16 50°; C15-C16-C17-C18 15°", "delta_e_kj_per_mol": 0.0}
{"conformer": "2", "shape": "C6-C7-C8-C9 47°; C7-C8-C9-C10 -118°; C13-C14-C15-C16 34°; C15-C16-C17-C18 -4°", "delta_e_kj_per_mol": 1.3}
{"conformer": "3", "shape": "C6-C7-C8-C9 51°; C7-C8-C9-C10 -118°; C13-C14-C15-C16 40°; C15-C16-C17-C18 3°", "delta_e_kj_per_mol": 1.3}
{"conformer": "4", "shape": "C6-C7-C8-C9 -35°; C7-C8-C9-C10 109°; C13-C14-C15-C16 25°; C15-C16-C17-C18 0°", "delta_e_kj_per_mol": 2.4}
{"conformer": "5", "shape": "C6-C7-C8-C9 139°; C7-C8-C9-C10 107°; C13-C14-C15-C16 30°; C15-C16-C17-C18 4°", "delta_e_kj_per_mol": 3.6}

### N#Cc1cccc(Cc2ccccc2/C=C\c2cc[nH]c2)c1

{"conformer": "1", "shape": "C6-C7-C8-C9 142°; C7-C8-C9-C10 104°; C13-C14-C15-C16 -84°; C15-C16-C17-C18 -163°", "delta_e_kj_per_mol": 0.0}
{"conformer": "2", "shape": "C6-C7-C8-C9 102°; C7-C8-C9-C10 -46°; C13-C14-C15-C16 102°; C15-C16-C17-C18 153°", "delta_e_kj_per_mol": 2.5}
{"conformer": "3", "shape": "C6-C7-C8-C9 67°; C7-C8-C9-C10 -89°; C13-C14-C15-C16 89°; C15-C16-C17-C18 -8°", "delta_e_kj_per_mol": 3.0}
{"conformer": "4", "shape": "C6-C7-C8-C9 -42°; C7-C8-C9-C10 117°; C13-C14-C15-C16 108°; C15-C16-C17-C18 165°", "delta_e_kj_per_mol": 12.1}